**Bonds broken and formed (calculated, isolated molecules, 298.15 K, bond dissociation enthalpies in kJ/mol, ±1.9 kJ/mol)**

COCCCN + CCl → CCN + COCCCl; broken C-C in COCCCN 347.4, C-Cl in CCl 349.7; formed C-C in CCN 345.1, C-Cl in COCCCl 354.7; ΔH 697.1 - 699.8 = -2.7 kJ/mol